Tautomers (computed, isolated molecules, 298.15 K, ±0.02 eV):

tautomer A: tautomer B, ΔH (A to B) (eV), ΔG (A to B) (eV)
- NC(O)C(=O)C=CC(F)(F)F: NC(=O)C(O)C=CC(F)(F)F, -0.602, -0.606
- N=C(O)C(O)C=CC(F)(F)F: NC(=O)C(O)C=CC(F)(F)F, -0.577, -0.591
- NC(O)=C(O)C=CC(F)(F)F: NC(=O)C(O)C=CC(F)(F)F, -0.706, -0.712
- CC#CC(O)=CC(O)=CF: CC#CC(=O)CC(=O)CF, -0.519, -0.546
- CC#CC(=O)CC(O)=CF: CC#CC(=O)CC(=O)CF, -0.421, -0.442
- CC#CC(=O)C=C(O)CF: CC#CC(=O)CC(=O)CF, 0.152, 0.117
- CC#CC(O)=CC(=O)CF: CC#CC(=O)CC(=O)CF, 0.175, 0.142